**Bond lengths and angles, computed (gas phase, atoms numbered as in the SMILES, hydrogens last)**

C=C(C)C[C@@H](O)[C@@H](O)[C@H]1CO1:

| bond | length (Å) |
| --- | --- |
| C1=C2 | 1.335 |
| C2-C3 | 1.501 |
| C2-C4 | 1.504 |
| C4-C5 | 1.521 |
| C5-O6 | 1.417 |
| C5-C7 | 1.521 |
| C7-O8 | 1.424 |
| C7-C9 | 1.502 |
| C9-C10 | 1.459 |
| C10-O11 | 1.432 |
| O11-C9 | 1.437 |
| C1-H12 | 1.082 |
| C1-H13 | 1.082 |
| C3-H14 | 1.088 |
| C3-H15 | 1.091 |
| C3-H16 | 1.091 |
| C4-H17 | 1.091 |
| C4-H18 | 1.093 |
| C5-H19 | 1.095 |
| O6-H20 | 0.963 |
| C7-H21 | 1.095 |
| O8-H22 | 0.962 |
| C9-H23 | 1.083 |
| C10-H24 | 1.082 |
| C10-H25 | 1.082 |

| angle | value (degrees) |
| --- | --- |
| C1-C2-C3 | 121.7 |
| C1-C2-C4 | 121.3 |
| C3-C2-C4 | 117.0 |
| C2-C4-C5 | 114.3 |
| C4-C5-O6 | 107.0 |
| C4-C5-C7 | 113.3 |
| O6-C5-C7 | 110.1 |
| C5-C7-O8 | 105.4 |
| C5-C7-C9 | 113.2 |
| O8-C7-C9 | 109.4 |
| C7-C9-C10 | 120.9 |
| C7-C9-O11 | 112.9 |
| C10-C9-O11 | 59.2 |
| C9-C10-O11 | 59.6 |

C=C(C)C[C@@H](O)[C@@H](O)CC#N:

| bond | length (Å) |
| --- | --- |
| C1=C2 | 1.337 |
| C2-C3 | 1.500 |
| C2-C4 | 1.503 |
| C4-C5 | 1.526 |
| C5-O6 | 1.416 |
| C5-C7 | 1.518 |
| C7-O8 | 1.413 |
| C7-C9 | 1.531 |
| C9-C10 | 1.461 |
| C10#N11 | 1.157 |
| C1-H12 | 1.082 |
| C1-H13 | 1.081 |
| C3-H14 | 1.088 |
| C3-H15 | 1.091 |
| C3-H16 | 1.091 |
| C4-H17 | 1.090 |
| C4-H18 | 1.092 |
| C5-H19 | 1.097 |
| O6-H20 | 0.963 |
| C7-H21 | 1.095 |
| O8-H22 | 0.961 |
| C9-H23 | 1.090 |
| C9-H24 | 1.088 |

| angle | value (degrees) |
| --- | --- |
| C1-C2-C3 | 122.2 |
| C1-C2-C4 | 121.1 |
| C3-C2-C4 | 116.7 |
| C2-C4-C5 | 111.0 |
| C4-C5-O6 | 111.4 |
| C4-C5-C7 | 111.6 |
| O6-C5-C7 | 106.4 |
| C5-C7-O8 | 106.6 |
| C5-C7-C9 | 110.4 |
| O8-C7-C9 | 111.3 |
| C7-C9-C10 | 109.8 |
| C9-C10-N11 | 175.6 |

C=C(C)C[C@@H](O)[C@@H](O)Cc1ccccc1:

| bond | length (Å) |
| --- | --- |
| C1=C2 | 1.337 |
| C2-C3 | 1.500 |
| C2-C4 | 1.503 |
| C4-C5 | 1.528 |
| C5-O6 | 1.418 |
| C5-C7 | 1.518 |
| C7-O8 | 1.419 |
| C7-C9 | 1.527 |
| C9-C10 | 1.503 |
| C10:C11 | 1.395 |
| C11:C12 | 1.393 |
| C12:C13 | 1.389 |
| C13:C14 | 1.392 |
| C14:C15 | 1.389 |
| C15:C10 | 1.397 |
| C1-H16 | 1.082 |
| C1-H17 | 1.082 |
| C3-H18 | 1.091 |
| C3-H19 | 1.088 |
| C3-H20 | 1.091 |
| C4-H21 | 1.090 |
| C4-H22 | 1.092 |
| C5-H23 | 1.097 |
| O6-H24 | 0.963 |
| C7-H25 | 1.097 |
| O8-H26 | 0.961 |
| C9-H27 | 1.092 |
| C9-H28 | 1.089 |
| C11-H29 | 1.083 |
| C12-H30 | 1.081 |
| C13-H31 | 1.081 |
| C14-H32 | 1.081 |
| C15-H33 | 1.083 |

| angle | value (degrees) |
| --- | --- |
| C1-C2-C3 | 122.1 |
| C1-C2-C4 | 121.4 |
| C3-C2-C4 | 116.4 |
| C2-C4-C5 | 111.1 |
| C4-C5-O6 | 111.0 |
| C4-C5-C7 | 111.5 |
| O6-C5-C7 | 106.8 |
| C5-C7-O8 | 106.1 |
| C5-C7-C9 | 111.8 |
| O8-C7-C9 | 111.4 |
| C7-C9-C10 | 111.1 |
| C9-C10-C11 | 121.0 |
| C9-C10-C15 | 120.4 |
| C11-C10-C15 | 118.5 |

C=C(C)C[C@@H](O)[C@H](O)Cc1ccccc1:

| bond | length (Å) |
| --- | --- |
| C1=C2 | 1.335 |
| C2-C3 | 1.501 |
| C2-C4 | 1.503 |
| C4-C5 | 1.530 |
| C5-O6 | 1.417 |
| C5-C7 | 1.523 |
| C7-O8 | 1.424 |
| C7-C9 | 1.527 |
| C9-C10 | 1.503 |
| C10:C11 | 1.397 |
| C11:C12 | 1.389 |
| C12:C13 | 1.392 |
| C13:C14 | 1.389 |
| C14:C15 | 1.393 |
| C15:C10 | 1.395 |
| C1-H16 | 1.082 |
| C1-H17 | 1.082 |
| C3-H18 | 1.091 |
| C3-H19 | 1.088 |
| C3-H20 | 1.092 |
| C4-H21 | 1.090 |
| C4-H22 | 1.093 |
| C5-H23 | 1.091 |
| O6-H24 | 0.963 |
| C7-H25 | 1.095 |
| O8-H26 | 0.961 |
| C9-H27 | 1.090 |
| C9-H28 | 1.092 |
| C11-H29 | 1.083 |
| C12-H30 | 1.081 |
| C13-H31 | 1.081 |
| C14-H32 | 1.081 |
| C15-H33 | 1.083 |

| angle | value (degrees) |
| --- | --- |
| C1-C2-C3 | 121.7 |
| C1-C2-C4 | 121.5 |
| C3-C2-C4 | 116.7 |
| C2-C4-C5 | 114.0 |
| C4-C5-O6 | 110.4 |
| C4-C5-C7 | 112.1 |
| O6-C5-C7 | 110.2 |
| C5-C7-O8 | 105.4 |
| C5-C7-C9 | 111.9 |
| O8-C7-C9 | 111.5 |
| C7-C9-C10 | 111.5 |
| C9-C10-C11 | 120.6 |
| C9-C10-C15 | 120.9 |
| C11-C10-C15 | 118.5 |

C=C(C)C[C@@H](O)[C@@H](O)F:

| bond | length (Å) |
| --- | --- |
| C1=C2 | 1.334 |
| C2-C3 | 1.501 |
| C2-C4 | 1.505 |
| C4-C5 | 1.523 |
| C5-O6 | 1.421 |
| C5-C7 | 1.521 |
| C7-O8 | 1.368 |
| C7-F9 | 1.399 |
| C1-H10 | 1.081 |
| C1-H11 | 1.081 |
| C3-H12 | 1.087 |
| C3-H13 | 1.092 |
| C3-H14 | 1.091 |
| C4-H15 | 1.091 |
| C4-H16 | 1.092 |
| C5-H17 | 1.090 |
| O6-H18 | 0.962 |
| C7-H19 | 1.087 |
| O8-H20 | 0.965 |

| angle | value (degrees) |
| --- | --- |
| C1-C2-C3 | 122.1 |
| C1-C2-C4 | 121.3 |
| C3-C2-C4 | 116.7 |
| C2-C4-C5 | 113.3 |
| C4-C5-O6 | 111.8 |
| C4-C5-C7 | 113.1 |
| O6-C5-C7 | 108.2 |
| C5-C7-O8 | 111.9 |
| C5-C7-F9 | 106.6 |
| O8-C7-F9 | 109.6 |

C=C(C)C[C@@H](O)[C@H](O)S(C)(=O)=O:

| bond | length (Å) |
| --- | --- |
| C1=C2 | 1.335 |
| C2-C3 | 1.499 |
| C2-C4 | 1.508 |
| C4-C5 | 1.522 |
| C5-O6 | 1.420 |
| C5-C7 | 1.537 |
| C7-O8 | 1.392 |
| C7-S9 | 1.811 |
| S9-C10 | 1.761 |
| S9=O11 | 1.434 |
| S9=O12 | 1.444 |
| C1-H13 | 1.081 |
| C1-H14 | 1.082 |
| C3-H15 | 1.089 |
| C3-H16 | 1.092 |
| C3-H17 | 1.088 |
| C4-H18 | 1.092 |
| C4-H19 | 1.091 |
| C5-H20 | 1.093 |
| O6-H21 | 0.967 |
| C7-H22 | 1.090 |
| O8-H23 | 0.968 |
| C10-H24 | 1.088 |
| C10-H25 | 1.086 |
| C10-H26 | 1.085 |

| angle | value (degrees) |
| --- | --- |
| C1-C2-C3 | 122.4 |
| C1-C2-C4 | 120.4 |
| C3-C2-C4 | 117.2 |
| C2-C4-C5 | 113.1 |
| C4-C5-O6 | 108.8 |
| C4-C5-C7 | 110.5 |
| O6-C5-C7 | 108.0 |
| C5-C7-O8 | 111.8 |
| C5-C7-S9 | 107.2 |
| O8-C7-S9 | 110.4 |
| C7-S9-C10 | 104.3 |
| C7-S9-O11 | 107.8 |
| C7-S9-O12 | 107.0 |
| C10-S9-O11 | 109.3 |